Isomers, calculated (gas phase, 298.15 K)

C17H30BrN (±1.2 kJ/mol):

isomer	relative enthalpy (kJ/mol)
C/C=C/[C@@]1([C@H](C)CC2(C)CCCCC2)NCC[C@H]1Br	0.0
C/C=C/[C@@]1([C@@H](C)CC2(C)CCCCC2)NCC[C@@H]1Br	4.2
C/C=C/[C@@]1([C@@H](C)CC2(C)CCCCC2)NCC[C@H]1Br	4.7
C/C=C\[C@@]1([C@@H](C)CC2(C)CCCCC2)NCC[C@@H]1Br	8.7

C12H9NS (±3 kJ/mol):

isomer	relative enthalpy (kJ/mol)
N#CCc1cccc(-c2cccs2)c1	0.0
C#Cc1ccc2ccc(SC)nc2c1	103.0
C#Cc1ccc2ccc(SC)cc2n1	122.5

C15H14N4O2 (±4 kJ/mol):

isomer	relative enthalpy (kJ/mol)
O=C(O)[C@@H](CCc1ccncn1)n1cnc2ccccc21	0.0
CN(C)c1cccc(C(=O)Nc2cnc3ocnc3c2)c1	81.4
CCc1cccc(N)c1OC(=O)c1ccc2nn[nH]c2c1	96.4
CC(=O)c1ccc(/N=N/c2cccc(C(C)=O)n2)c(N)c1	157.3
Cc1cc(C(=O)n2ccnc2)c2cnncc2c1CCO	168.3
O=C(NCCCc1cccc2ccccc12)c1nnon1	249.6
N#C[C@@H]1C[C@H]([N+](=O)[O-])[C@H]1CCc1nccc2cnccc12	392.7

C16H18FN (±3 kJ/mol):

isomer	relative enthalpy (kJ/mol)
Cc1ccc([C@@H](CN)Cc2ccc(F)cc2)cc1	0.0
NC[C@@H](CCc1ccccc1)c1ccc(F)cc1	6.1
NC[C@@H](Cc1ccccc1)Cc1ccc(F)cc1	7.8

C13H25P (±3 kJ/mol):

isomer	relative enthalpy (kJ/mol)
C[C@@H]1CC[C@@H]2CCC[C@H](P(C)C)[C@@H]2C1	0.0
CC[C@@]12CC[C@@H](P(C)C)[C@@H]1C[C@H](C)C2	23.6

C12H11NO (±1 kJ/mol):

isomer	relative enthalpy (kJ/mol)
C=CCO/C=C\c1ccc(C#N)cc1	0.0
C=CCO/C=C/c1ccc(C#N)cc1	2.3

C4H6FN (±0.7 kJ/mol):

isomer	relative enthalpy (kJ/mol)
C/N=C/C=C/F	0.0
C/N=C/C=C\F	0.1
C/N=C\C=C\F	14.6
C/N=C\C=C/F	16.6

C12H15ClN4O3S (±1.3 kJ/mol):

isomer	relative enthalpy (kJ/mol)
C#C[C@@H]1SCNc2nnnc([C@](Cl)(COCO)OCC)c21	0.0
C#C[C@@H]1SCNc2nnnc([C@@](Cl)(COCO)OCC)c21	18.8